Computed isomers (gas phase, 298.15 K)

C16H24N2O (±0.3 kcal/mol)

| isomer | enthalpy above the lowest of these (kcal/mol) |
| --- | --- |
| c1cc(C[C@@H]2CCC[C@@H]3CCOC[C@H]3CC2)ncn1 | 0.9 |
| c1cc(C[C@@H]2CCC[C@@H]3CCOC[C@@H]3CC2)ncn1 | 0.0 |
| c1cc(C[C@@H]2CCC[C@H]3CCOC[C@H]3CC2)ncn1 | 2.7 |
| c1cc(C[C@@H]2CCC[C@H]3CCOC[C@@H]3CC2)ncn1 | 3.3 |

C3H3F3O3 (±0.4 kcal/mol)

| isomer | enthalpy above the lowest of these (kcal/mol) |
| --- | --- |
| O=COCOC(F)(F)F | 15.9 |
| O=C(O)OCC(F)(F)F | 0.0 |
| O=C(CO)OC(F)(F)F | 11.2 |
| O[C@@H]1O[C@@H]1OC(F)(F)F | 39.6 |
| O=C(O)COC(F)(F)F | 5.2 |
| O=C(CC(F)(F)F)OO | 62.0 |

C12H15FS (±0.2 kcal/mol)

| isomer | enthalpy above the lowest of these (kcal/mol) |
| --- | --- |
| Fc1ccc([C@H]2CC[C@@H](S)CC2)cc1 | 0.9 |
| Fc1ccc([C@H]2CC[C@H](S)CC2)cc1 | 0.0 |

C10H9NOS (±0.2 kcal/mol)

| isomer | enthalpy above the lowest of these (kcal/mol) |
| --- | --- |
| N#CCCC(=O)/C=C/c1cccs1 | 0.0 |
| N#CCCC(=O)/C=C\c1cccs1 | 4.3 |

C5H10O3 (±0.18 kcal/mol)

| isomer | enthalpy above the lowest of these (kcal/mol) |
| --- | --- |
| COC[C@@H]1O[C@@H]1OC | 0.0 |
| COC[C@@H]1O[C@H]1OC | 0.1 |

C9H13F3O2S2 (±0.3 kcal/mol)

| isomer | enthalpy above the lowest of these (kcal/mol) |
| --- | --- |
| CS[C@@]1(O)C[C@H]2C[C@@H](C(F)(F)F)CS[C@@H]2O1 | 0.4 |
| CS[C@@]1(O)C[C@H]2C[C@H](C(F)(F)F)CS[C@@H]2O1 | 3.5 |
| CS[C@@]1(O)C[C@@H]2C[C@@H](C(F)(F)F)CS[C@@H]2O1 | 0.0 |
| CS[C@@]1(O)C[C@@H]2C[C@H](C(F)(F)F)CS[C@H]2O1 | 0.1 |

C9H13F3O2 (±0.2 kcal/mol)

| isomer | enthalpy above the lowest of these (kcal/mol) |
| --- | --- |
| FC(F)(F)O[C@@H]1CC[C@@H]2OCCC[C@H]21 | 2.4 |
| FC(F)(F)O[C@@H]1CC[C@H]2OCCC[C@H]21 | 0.0 |
| FC(F)(F)O[C@@H]1CC[C@H]2OCCC[C@@H]21 | 2.4 |
| FC(F)(F)O[C@@H]1CC[C@@H]2OCCC[C@@H]21 | 1.8 |

C14H27F2N3O3 (±0.3 kcal/mol)

| isomer | enthalpy above the lowest of these (kcal/mol) |
| --- | --- |
| CCCN(CF)[C@@]1(NC)C[C@H](NC)[C@@H](C(=O)OC)C[C@@]1(O)F | 0.6 |
| CCCN(CF)[C@@]1(NC)C[C@@H](NC)[C@H](C(=O)OC)C[C@]1(O)F | 0.0 |
| CCCN(CF)[C@@]1(NC)C[C@@H](NC)[C@@H](C(=O)OC)C[C@@]1(O)F | 2.9 |
| CCCN(CF)[C@@]1(NC)C[C@@H](NC)[C@H](C(=O)OC)C[C@@]1(O)F | 2.3 |